Proton affinities of OCc1cccc(-c2ccccc2)c1 (calculated, isolated molecules, 298.15 K, ±0.6 kcal/mol):

ion formed: atom | proton affinity (kcal/mol)
[OH2+]Cc1cccc(-c2ccccc2)c1: O | 193.5